Enthalpies of isomers (computed, isolated molecules, 298.15 K)

**C10H14O2 (±0.01 eV)**

{"isomer": "C=CC/C=C\\[C@H]1C[C@H]1C(=O)OC", "delta_h_relative_to_the_lowest_isomer_listed_ev": 0.056}
{"isomer": "C=CC/C=C\\[C@H]1C[C@@H]1C(=O)OC", "delta_h_relative_to_the_lowest_isomer_listed_ev": 0.006}
{"isomer": "C=CC/C=C/[C@H]1C[C@H]1C(=O)OC", "delta_h_relative_to_the_lowest_isomer_listed_ev": 0.005}
{"isomer": "C=CC/C=C/[C@H]1C[C@@H]1C(=O)OC", "delta_h_relative_to_the_lowest_isomer_listed_ev": 0.000}

**C10H15F3O4S (±0.012 eV)**

{"isomer": "CS(=O)(=O)[C@]1(OC(F)(F)F)CO[C@@H]2CCCC[C@@H]21", "delta_h_relative_to_the_lowest_isomer_listed_ev": 0.084}
{"isomer": "CS(=O)(=O)[C@]1(OC(F)(F)F)CO[C@H]2CCCC[C@@H]21", "delta_h_relative_to_the_lowest_isomer_listed_ev": 0.077}
{"isomer": "CS(=O)(=O)[C@]1(OC(F)(F)F)CO[C@@H]2CCCC[C@H]21", "delta_h_relative_to_the_lowest_isomer_listed_ev": 0.053}
{"isomer": "CS(=O)(=O)[C@]1(OC(F)(F)F)CO[C@H]2CCCC[C@H]21", "delta_h_relative_to_the_lowest_isomer_listed_ev": 0.000}

**C6H14N3P (±0.02 eV)**

{"isomer": "CP(C)[C@](N)(C#N)CCN", "delta_h_relative_to_the_lowest_isomer_listed_ev": 0.042}
{"isomer": "CP(C)C[C@](N)(C#N)CN", "delta_h_relative_to_the_lowest_isomer_listed_ev": 0.000}

**C13H12N4O (±0.012 eV)**

{"isomer": "CC(=O)c1ccc(/N=C\\c2cncnn2)c(C)c1", "delta_h_relative_to_the_lowest_isomer_listed_ev": 0.201}
{"isomer": "CC(=O)c1ccc(/N=C/c2cncnn2)c(C)c1", "delta_h_relative_to_the_lowest_isomer_listed_ev": 0.000}